Computed bond dissociation enthalpies (gas phase, 298.15 K, ±2 kJ/mol):

COC1CCN(C(=O)O)CC1

bond	radicals formed	bond dissociation enthalpy (kJ/mol)
C-O	[CH3] (methyl radical) + [O]C1CCN(C(=O)O)CC1	352
C-O	C[O] (methoxy radical) + O=C(O)N1CC[CH]CC1	361
C-N	COC1CC[N]CC1 + O=[C]O	407
C-O	COC1CCN([C]=O)CC1 + [OH] (hydroxyl radical)	449
C-H	[CH2]OC1CCN(C(=O)O)CC1 + [H] (hydrogen atom)	398
C-H	CO[C]1CCN(C(=O)O)CC1 + [H] (hydrogen atom)	397
C-H	COC1[CH]CN(C(=O)O)CC1 + [H] (hydrogen atom)	424
C-H	COC1C[CH]N(C(=O)O)CC1 + [H] (hydrogen atom)	393
O-H	COC1CCN(C([O])=O)CC1 + [H] (hydrogen atom)	449

COC1CCN(C(F)(F)F)CC1

bond	radicals formed	bond dissociation enthalpy (kJ/mol)
C-O	[CH3] (methyl radical) + [O]C1CCN(C(F)(F)F)CC1	353
C-O	C[O] (methoxy radical) + FC(F)(F)N1CC[CH]CC1	363
C-N	COC1CC[N]CC1 + F[C](F)F	407
C-F	COC1CCN([C](F)F)CC1 + [F] (fluorine atom)	523
C-H	[CH2]OC1CCN(C(F)(F)F)CC1 + [H] (hydrogen atom)	401
C-H	CO[C]1CCN(C(F)(F)F)CC1 + [H] (hydrogen atom)	399
C-H	COC1[CH]CN(C(F)(F)F)CC1 + [H] (hydrogen atom)	424
C-H	COC1C[CH]N(C(F)(F)F)CC1 + [H] (hydrogen atom)	399